Calculated positions (Å), relaxed molecules. Atoms in the order of the SMILES, hydrogens last

23
C7H11BO4
C 1.750 4.610 -1.075
C 1.831 3.301 -0.847
C 1.075 2.262 -1.627
C 0.098 1.535 -0.758
C 0.131 0.223 -0.515
C -0.877 -0.400 0.368
O -1.779 0.172 0.923
O -0.659 -1.727 0.481
C -1.590 -2.435 1.328
B -1.134 -3.945 1.390
O -0.033 -4.387 0.727
O -1.875 -4.805 2.133
H 2.306 5.320 -0.478
H 1.125 5.004 -1.865
H 2.458 2.933 -0.043
H 1.769 1.546 -2.071
H 0.537 2.754 -2.441
H -0.680 2.122 -0.281
H 0.881 -0.421 -0.952
H -2.598 -2.326 0.925
H -1.604 -1.972 2.315
H 0.388 -3.669 0.248
H -1.521 -5.696 2.114

Bonds of each atom but hydrogen, with their lengths:
C1: C2 1.331, H13 1.082, H14 1.082
C2: C1 1.331, C3 1.503, H15 1.084
C3: C2 1.503, C4 1.496, H16 1.092, H17 1.093
C4: C3 1.496, C5 1.335, H18 1.085
C5: C4 1.335, C6 1.478, H19 1.081
C6: C5 1.478, O7 1.204, O8 1.350
O7: C6 1.204
O8: C6 1.350, C9 1.444
C9: O8 1.444, B10 1.579, H20 1.091, H21 1.090
B10: C9 1.579, O11 1.359, O12 1.357
O11: B10 1.359, H22 0.960
O12: B10 1.357, H23 0.959

Double bonds: C1=C2, C4=C5, C6=O7

SMILES: C=CC/C=C/C(=O)OCB(O)O


27
C13H11ClO2
C -5.314 -1.623 -0.307
C -4.248 -1.370 0.197
C -2.948 -0.992 0.744
C -2.347 0.195 0.021
O -3.060 0.736 -0.978
C -1.149 0.735 0.322
C -0.285 0.241 1.387
O -0.557 -0.711 2.105
C 1.043 0.965 1.545
C 1.970 0.601 0.413
C 2.373 1.543 -0.529
C 3.208 1.191 -1.584
C 3.634 -0.124 -1.695
Cl 4.671 -0.577 -3.007
C 3.245 -1.085 -0.770
C 2.413 -0.716 0.278
H -6.256 -1.880 -0.723
H -3.032 -0.757 1.804
H -2.252 -1.828 0.694
H -3.885 0.242 -1.079
H -0.814 1.577 -0.268
H 1.464 0.664 2.503
H 0.876 2.043 1.554
H 2.039 2.568 -0.438
H 3.522 1.922 -2.313
H 3.590 -2.103 -0.874
H 2.099 -1.459 0.999

Bonds of each atom but hydrogen, with their lengths:
C1: C2 1.206, H17 1.061
C2: C1 1.206, C3 1.460
C3: C2 1.460, C4 1.514, H18 1.089, H19 1.089
C4: C3 1.514, O5 1.341, C6 1.348
O5: C4 1.341, H20 0.967
C6: C4 1.348, C7 1.458, H21 1.081
C7: C6 1.458, O8 1.223, C9 1.521
O8: C7 1.223
C9: C7 1.521, C10 1.508, H22 1.089, H23 1.091
C10: C9 1.508, C11 1.392, C16 1.396
C11: C10 1.392, C12 1.391, H24 1.082
C12: C11 1.391, C13 1.387, H25 1.079
C13: C12 1.387, Cl14 1.733, C15 1.389
Cl14: C13 1.733
C15: C13 1.389, C16 1.388, H26 1.080
C16: C10 1.396, C15 1.388, H27 1.082

Double bonds: C4=C6, C7=O8
Triple bond: C1#C2
Aromatic bonds: C10:C11, C10:C16, C11:C12, C12:C13, C13:C15, C15:C16

SMILES: C#CC/C(O)=C\C(=O)Cc1ccc(Cl)cc1


25
C8H12O5
C 0.412 2.446 3.705
O -0.111 1.779 2.576
C 0.781 1.825 1.495
C 0.224 1.066 0.313
O 0.805 1.103 -0.750
C -1.035 0.259 0.506
C -1.417 -0.434 -0.786
C -0.362 -1.422 -1.220
O 0.292 -2.039 -0.397
C -0.165 -1.592 -2.703
C 0.565 -2.828 -3.213
O 0.474 -3.162 -4.361
O 1.324 -3.485 -2.338
H 1.353 1.988 4.028
H -0.322 2.359 4.499
H 0.590 3.502 3.490
H 1.745 1.368 1.753
H 0.979 2.855 1.176
H -0.856 -0.457 1.308
H -1.823 0.921 0.863
H -2.343 -1.000 -0.657
H -1.583 0.285 -1.587
H -1.119 -1.523 -3.225
H 0.414 -0.719 -3.020
H 1.185 -3.094 -1.453

Bonds of each atom but hydrogen, with their lengths:
C1: O2 1.412, H14 1.095, H15 1.085, H16 1.092
O2: C1 1.412, C3 1.402
C3: O2 1.402, C4 1.511, H17 1.098, H18 1.096
C4: C3 1.511, O5 1.212, C6 1.508
O5: C4 1.212
C6: C4 1.508, C7 1.515, H19 1.090, H20 1.089
C7: C6 1.515, C8 1.509, H21 1.093, H22 1.089
C8: C7 1.509, O9 1.219, C10 1.506
O9: C8 1.219
C10: C8 1.506, C11 1.523, H23 1.090, H24 1.094
C11: C10 1.523, O12 1.199, O13 1.332
O12: C11 1.199
O13: C11 1.332, H25 0.977

Double bonds: C4=O5, C8=O9, C11=O12

SMILES: COCC(=O)CCC(=O)CC(=O)O


21
C7H13P
C 2.751 -3.123 -1.713
C 1.788 -2.392 -0.893
C 0.989 -1.799 -0.211
C 0.034 -1.047 0.603
C 0.122 0.462 0.357
P -1.045 1.413 1.421
C -0.685 3.094 0.776
C -2.613 1.092 0.516
H 3.290 -2.446 -2.372
H 3.477 -3.637 -1.087
H 2.248 -3.865 -2.329
H 0.212 -1.254 1.660
H -0.976 -1.401 0.383
H 1.133 0.804 0.591
H -0.062 0.682 -0.698
H 0.307 3.404 1.103
H -0.726 3.129 -0.314
H -1.407 3.803 1.180
H -2.932 0.062 0.671
H -3.394 1.741 0.912
H -2.508 1.276 -0.554

Bonds of each atom but hydrogen, with their lengths:
C1: C2 1.461, H9 1.088, H10 1.088, H11 1.088
C2: C1 1.461, C3 1.206
C3: C2 1.206, C4 1.463
C4: C3 1.463, C5 1.531, H12 1.092, H13 1.093
C5: C4 1.531, P6 1.843, H14 1.093, H15 1.093
P6: C5 1.843, C7 1.836, C8 1.839
C7: P6 1.836, H16 1.090, H17 1.091, H18 1.090
C8: P6 1.839, H19 1.089, H20 1.090, H21 1.091

Triple bond: C2#C3

SMILES: CC#CCCP(C)C